**Calculated proton affinities of C#CSC1CCCO1 (isolated molecules, 298.15 K, from a machine-learned potential, ±0.5 kcal/mol)**

{"ion_formed": "C#CSC1CCC[OH+]1", "atom": "O", "proton_affinity_kcal_per_mol": 196.3}